Calculated geometry (isolated molecules, Å, at the energy minimum)

13
C3H8OS
H 0.099 -2.361 -0.423
S -1.038 -0.501 0.592
H -0.982 2.115 -0.622
O 0.701 0.083 -1.370
H 1.203 0.317 0.545
H -0.279 2.271 0.993
H -0.968 -2.840 0.913
C -0.233 -2.112 0.581
H 0.722 2.559 -0.443
C -0.081 1.953 -0.029
H 0.612 -2.121 1.266
C 0.324 0.493 -0.073
H -0.080 0.145 -1.928

Structure: CS[C@H](C)O

22
C6H14OS
O 0.831 0.528 1.622
C -1.962 -1.001 0.012
H -2.605 -1.827 0.313
H -0.757 -2.399 -2.049
H 0.608 -3.024 -1.124
H 1.561 3.110 1.725
H -1.039 -3.486 -0.690
H -2.327 -0.624 -0.946
S 1.600 2.067 -0.440
H 2.033 4.223 0.425
H 1.736 0.204 1.593
H -0.512 1.339 0.391
H -2.073 -0.210 0.754
C 0.397 -0.348 -0.617
H 0.059 -0.018 -1.603
C -0.516 -1.464 -0.112
H 0.325 3.801 0.644
C 0.464 0.864 0.300
H -0.165 -1.762 0.879
H 1.412 -0.738 -0.745
C 1.346 3.430 0.710
C -0.418 -2.664 -1.045

Structure: CS[C@H](O)CC(C)C